Acidities, calculated (isolated molecules, 298.15 K, machine-learned potential, ±0.5 kcal/mol)

OCCC1CCC(S)C1

{"ion_formed": "OCCC1CCC([S-])C1", "atom": "S", "deprotonation_enthalpy_kcal_per_mol": 348.5}
{"ion_formed": "[O-]CCC1CCC(S)C1", "atom": "O", "deprotonation_enthalpy_kcal_per_mol": 371.6}

OCCC1CCC(c2ccc(C(F)(F)F)cc2)C1

{"ion_formed": "[O-]CCC1CCC(c2ccc(C(F)(F)F)cc2)C1", "atom": "O", "deprotonation_enthalpy_kcal_per_mol": 365.6}

OCCC1CCCC1

{"ion_formed": "[O-]CCC1CCCC1", "atom": "O", "deprotonation_enthalpy_kcal_per_mol": 375.2}